## Bond dissociation enthalpies (calculated, gas phase, 298.15 K, from a machine-learned potential, ±2 kJ/mol)

### CS(=O)(=O)c1cccc(C(=O)CF)c1

bond,radicals formed,bond dissociation enthalpy (kJ/mol)
C-H,CS(=O)(=O)c1[c]ccc(C(=O)CF)c1 + hydrogen atom ([H]),480.3
C-H,CS(=O)(=O)c1[c]c(C(=O)CF)ccc1 + hydrogen atom ([H]),476.5
C-H,CS(=O)(=O)c1cc[c]c(C(=O)CF)c1 + hydrogen atom ([H]),475.5
C-H,CS(=O)(=O)c1c[c]cc(C(=O)CF)c1 + hydrogen atom ([H]),474.6
C-H,[CH2]S(=O)(=O)c1cccc(C(=O)CF)c1 + hydrogen atom ([H]),436.9
C-F,[CH2]C(=O)c1cccc(S(C)(=O)=O)c1 + fluorine atom ([F]),428.0
C-C,CS(=O)(=O)c1c[c]ccc1 + O=[C]CF,408.2
C-H,CS(=O)(=O)c1cccc(C(=O)[CH]F)c1 + hydrogen atom ([H]),380.3
C-C,CS(=O)(=O)c1cccc([C]=O)c1 + [CH2]F,346.2
C-S,C[S](=O)=O + O=C(CF)c1c[c]ccc1,345.6
C-S,methyl radical ([CH3]) + O=C(CF)c1cccc([S](=O)=O)c1,302.8

### CN=NCC=O

bond,radicals formed,bond dissociation enthalpy (kJ/mol)
C-H,CN=NC[C]=O + hydrogen atom ([H]),372.9
C-H,[CH2]N=NCC=O + hydrogen atom ([H]),370.6
C-H,CN=N[CH]C=O + hydrogen atom ([H]),343.2
C-C,[CH2]N=NC + formyl radical ([CH]=O),289.4
C-N,methyl radical ([CH3]) + [N]=NCC=O,228.9
C-N,CN=[N] + [CH2]C=O,186.3

### O=CCC(=O)Cc1ccccc1

bond,radicals formed,bond dissociation enthalpy (kJ/mol)
C-H,O=CCC(=O)Cc1cc[c]cc1 + hydrogen atom ([H]),472.8
C-H,O=CCC(=O)Cc1[c]cccc1 + hydrogen atom ([H]),471.9
C-H,O=CCC(=O)Cc1c[c]ccc1 + hydrogen atom ([H]),471.5
C-C,[CH2]C(=O)CC=O + phenyl radical ([c]1ccccc1),407.5
C-H,O=C[CH]C(=O)Cc1ccccc1 + hydrogen atom ([H]),378.0
C-H,O=[C]CC(=O)Cc1ccccc1 + hydrogen atom ([H]),373.0
C-H,O=CCC(=O)[CH]c1ccccc1 + hydrogen atom ([H]),351.8
C-C,formyl radical ([CH]=O) + [CH2]C(=O)Cc1ccccc1,322.0
C-C,[CH2]C=O + O=[C]Cc1ccccc1,320.0
C-C,O=[C]CC=O + benzyl radical ([CH2]c1ccccc1),305.6

### COCN(C)C(=O)Cc1ccncc1

bond,radicals formed,bond dissociation enthalpy (kJ/mol)
C-H,COCN(C)C(=O)Cc1[c]cncc1 + hydrogen atom ([H]),472.9
C-H,COCN(C)C(=O)Cc1c[c]ncc1 + hydrogen atom ([H]),448.4
C-C,[CH2]C(=O)N(C)COC + [c]1ccncc1,415.8
C-H,[CH2]OCN(C)C(=O)Cc1ccncc1 + hydrogen atom ([H]),405.9
C-H,[CH2]N(COC)C(=O)Cc1ccncc1 + hydrogen atom ([H]),395.9
C-H,CO[CH]N(C)C(=O)Cc1ccncc1 + hydrogen atom ([H]),395.7
C-N,C[N]COC + O=[C]Cc1ccncc1,389.3
C-N,COC[N]C(=O)Cc1ccncc1 + methyl radical ([CH3]),379.1
C-N,[CH2]OC + C[N]C(=O)Cc1ccncc1,379.0
C-H,COCN(C)C(=O)[CH]c1ccncc1 + hydrogen atom ([H]),366.9
C-O,methyl radical ([CH3]) + CN(C[O])C(=O)Cc1ccncc1,354.7
C-O,methoxy radical (C[O]) + [CH2]N(C)C(=O)Cc1ccncc1,346.5
C-C,COCN(C)[C]=O + [CH2]c1ccncc1,309.2

### Cc1ccc2nc(C(C)(C)C)[nH]c2c1

bond,radicals formed,bond dissociation enthalpy (kJ/mol)
C-H,Cc1c[c]c2nc(C(C)(C)C)[nH]c2c1 + hydrogen atom ([H]),477.3
C-H,Cc1[c]c2[nH]c(C(C)(C)C)nc2cc1 + hydrogen atom ([H]),473.6
C-H,Cc1[c]cc2nc(C(C)(C)C)[nH]c2c1 + hydrogen atom ([H]),472.0
C-C,Cc1ccc2n[c][nH]c2c1 + tert-butyl radical (C[C](C)C),443.4
C-C,methyl radical ([CH3]) + CC(C)(C)c1nc2cc[c]cc2[nH]1,431.5
C-H,[CH2]C(C)(C)c1nc2ccc(C)cc2[nH]1 + hydrogen atom ([H]),425.4
N-H,Cc1ccc2c(c1)[N]C(C(C)(C)C)=N2 + hydrogen atom ([H]),407.3
C-H,[CH2]c1ccc2nc(C(C)(C)C)[nH]c2c1 + hydrogen atom ([H]),371.9
C-C,C[C](C)c1nc2ccc(C)cc2[nH]1 + methyl radical ([CH3]),314.3

### CSC1CC(Cc2ccccc2)CCC1=O

bond,radicals formed,bond dissociation enthalpy (kJ/mol)
C-H,CSC1CC(Cc2cc[c]cc2)CCC1=O + hydrogen atom ([H]),472.6
C-H,CSC1CC(Cc2[c]cccc2)CCC1=O + hydrogen atom ([H]),470.9
C-H,CSC1CC(Cc2c[c]ccc2)CCC1=O + hydrogen atom ([H]),470.9
C-C,[CH2]C1CCC(=O)C(SC)C1 + phenyl radical ([c]1ccccc1),433.8
C-H,CSC1CC(Cc2ccccc2)[CH]CC1=O + hydrogen atom ([H]),413.9
C-H,CSC1[CH]C(Cc2ccccc2)CCC1=O + hydrogen atom ([H]),409.4
C-H,CSC1C[C](Cc2ccccc2)CCC1=O + hydrogen atom ([H]),408.0
C-H,[CH2]SC1CC(Cc2ccccc2)CCC1=O + hydrogen atom ([H]),395.0
C-H,CSC1CC(Cc2ccccc2)C[CH]C1=O + hydrogen atom ([H]),383.1
C-H,CSC1CC([CH]c2ccccc2)CCC1=O + hydrogen atom ([H]),369.8
C-H,CS[C]1CC(Cc2ccccc2)CCC1=O + hydrogen atom ([H]),350.0
C-C,CSC1C[CH]CCC1=O + benzyl radical ([CH2]c1ccccc1),326.3
C-S,methyl radical ([CH3]) + O=C1CCC(Cc2ccccc2)CC1[S],314.4
C-S,C[S] + O=C1[CH]CC(Cc2ccccc2)CC1,273.1

### CC(=O)NCc1ccc(N)cc1

bond,radicals formed,bond dissociation enthalpy (kJ/mol)
C-H,CC(=O)NCc1c[c]c(N)cc1 + hydrogen atom ([H]),472.8
C-H,CC(=O)NCc1[c]cc(N)cc1 + hydrogen atom ([H]),469.5
N-H,CC(=O)[N]Cc1ccc(N)cc1 + hydrogen atom ([H]),450.1
C-N,CC(=O)NCc1cc[c]cc1 + amino radical ([NH2]),435.9
C-H,[CH2]C(=O)NCc1ccc(N)cc1 + hydrogen atom ([H]),412.2
C-C,[CH2]NC(C)=O + Nc1cc[c]cc1,407.0
C-N,acetyl radical (C[C]=O) + [NH]Cc1ccc(N)cc1,406.4
N-H,CC(=O)NCc1ccc([NH])cc1 + hydrogen atom ([H]),379.6
C-C,methyl radical ([CH3]) + Nc1ccc(CN[C]=O)cc1,369.3
C-N,CC([NH])=O + [CH2]c1ccc(N)cc1,345.8
C-H,CC(=O)N[CH]c1ccc(N)cc1 + hydrogen atom ([H]),345.5